# Conformers of CSCNC(=O)OCC=O, calculated (gas phase, atoms numbered as in the SMILES, hydrogens last, machine-learned potential, ±0.1 kcal/mol)

conformer: shape | energy above the lowest (kcal/mol)
1: C1-S2-C3-N4 -66°; S2-C3-N4-C5 100°; C3-N4-C5-O6 13°; N4-C5-O7-C8 174°; C5-O7-C8-C9 -74° | 0.00
2: C1-S2-C3-N4 -67°; S2-C3-N4-C5 107°; C3-N4-C5-O6 -168°; N4-C5-O7-C8 -177°; C5-O7-C8-C9 76° | 2.14
3: C1-S2-C3-N4 64°; S2-C3-N4-C5 -101°; C3-N4-C5-O6 -10°; N4-C5-O7-C8 177°; C5-O7-C8-C9 172° | 2.86
4: C1-S2-C3-N4 69°; S2-C3-N4-C5 -169°; C3-N4-C5-O6 -165°; N4-C5-O7-C8 -172°; C5-O7-C8-C9 74° | 3.95